## Reaction energies (calculated, isolated molecules, 298.15 K, from a machine-learned potential, ±0.04 eV)

| reaction | type | heat of reaction (eV) |
| --- | --- | --- |
| CS(=O)(=O)CC(=S)OCOC(F)(F)F + methane (C) = CC(=S)OCOC(F)(F)F + dimethyl sulfone (CS(C)(=O)=O) | exchange of groups with methane | -0.030 |
| CS(=O)(=O)CC(=S)OCOC(F)(F)F + chlorine (ClCl) = O=S(=O)(CCl)CC(=S)OCOC(F)(F)F + hydrogen chloride (Cl) | chlorination of a saturated carbon | -0.981 |
| CS(=O)(=O)CC(=S)OCOC(F)(F)F + methane (C) = CCS(C)(=O)=O + FC(F)(F)OCOC=S | exchange of groups with methane | 0.238 |
| CS(=O)(=O)CC(=S)OCOC(F)(F)F + chlorine (ClCl) = CS(=O)(=O)CC(=S)OC(Cl)OC(F)(F)F + hydrogen chloride (Cl) | chlorination of a saturated carbon | -1.104 |